## Calculated electron affinities of radicals (isolated molecules, 298.15 K, from a machine-learned potential, ±0.6 kcal/mol)

radical	anion	electron affinity (kcal/mol)
[CH2]C(=O)NCNS(=O)(=O)CCl	[CH2-]C(=O)NCNS(=O)(=O)CCl	54.1
CC(=O)[N]CNS(=O)(=O)CCl	CC(=O)[N-]CNS(=O)(=O)CCl	81.7
CC(=O)NC[N]S(=O)(=O)CCl	CC(=O)NC[N-]S(=O)(=O)CCl	86.8
CC(=O)NCNS(=O)(=O)[CH]Cl	CC(=O)NCNS(=O)(=O)[CH-]Cl	58.5
[CH2]C(=O)NCNS(=O)(=O)CF	[CH2-]C(=O)NCNS(=O)(=O)CF	54.8
CC(=O)[N]CNS(=O)(=O)CF	CC(=O)[N-]CNS(=O)(=O)CF	84.1
CC(=O)NC[N]S(=O)(=O)CF	CC(=O)NC[N-]S(=O)(=O)CF	86.6
CC(=O)NCNS(=O)(=O)[CH]F	CC(=O)NCNS(=O)(=O)[CH-]F	54.7
[CH2]C(=O)NCNS(=O)(=O)CN	[CH2-]C(=O)NCNS(=O)(=O)CN	48.3
CC(=O)[N]CNS(=O)(=O)CN	CC(=O)[N-]CNS(=O)(=O)CN	78.9
CC(=O)NC[N]S(=O)(=O)CN	CC(=O)NC[N-]S(=O)(=O)CN	81.5
CC(=O)NCNS(=O)(=O)[CH]N	CC(=O)NCNS(=O)(=O)[CH-]N	44.2
[CH2]C(=O)NCNS(=O)(=O)CN(C)C	[CH2-]C(=O)NCNS(=O)(=O)CN(C)C	51.2
CC(=O)[N]CNS(=O)(=O)CN(C)C	CC(=O)[N-]CNS(=O)(=O)CN(C)C	78.7
CC(=O)NC[N]S(=O)(=O)CN(C)C	CC(=O)NC[N-]S(=O)(=O)CN(C)C	79.4
CC(=O)NCNS(=O)(=O)[CH]N(C)C	CC(=O)NCNS(=O)(=O)[CH-]N(C)C	46.0
[CH2]C(=O)NCNS(=O)(=O)CNC(C)=O	[CH2-]C(=O)NCNS(=O)(=O)CNC(C)=O	61.4
CC(=O)[N]CNS(=O)(=O)CNC(C)=O	CC(=O)[N-]CNS(=O)(=O)CNC(C)=O	89.5
CC(=O)NC[N]S(=O)(=O)CNC(C)=O	CC(=O)NC[N-]S(=O)(=O)CNC(C)=O	86.8
CC(=O)N[CH]S(=O)(=O)NCNC(C)=O	CC(=O)N[CH-]S(=O)(=O)NCNC(C)=O	54.2
CC(=O)[N]CS(=O)(=O)NCNC(C)=O	CC(=O)[N-]CS(=O)(=O)NCNC(C)=O	91.0
[CH2]C(=O)NCS(=O)(=O)NCNC(C)=O	[CH2-]C(=O)NCS(=O)(=O)NCNC(C)=O	65.0
[CH2]C(=O)NCNS(=O)(=O)C[N+](=O)[O-]	[CH2-]C(=O)NCNS(=O)(=O)C[N+](=O)[O-]	60.2
CC(=O)[N]CNS(=O)(=O)C[N+](=O)[O-]	CC(=O)[N-]CNS(=O)(=O)C[N+](=O)[O-]	88.7
CC(=O)NC[N]S(=O)(=O)C[N+](=O)[O-]	CC(=O)NC[N-]S(=O)(=O)C[N+](=O)[O-]	95.8
[CH2]C(=O)NCS(=O)(=O)NCBr	[CH2-]C(=O)NCS(=O)(=O)NCBr	62.0
CC(=O)[N]CS(=O)(=O)NCBr	CC(=O)[N-]CS(=O)(=O)NCBr	89.5
CC(=O)N[CH]S(=O)(=O)NCBr	CC(=O)N[CH-]S(=O)(=O)NCBr	52.0
[CH2]C(=O)NCS(=O)(=O)NCC1CC1	[CH2-]C(=O)NCS(=O)(=O)NCC1CC1	57.4
CC(=O)[N]CS(=O)(=O)NCC1CC1	CC(=O)[N-]CS(=O)(=O)NCC1CC1	83.6
CC(=O)N[CH]S(=O)(=O)NCC1CC1	CC(=O)N[CH-]S(=O)(=O)NCC1CC1	45.2
CC(=O)NCS(=O)(=O)[N]CC1CC1	CC(=O)NCS(=O)(=O)[N-]CC1CC1	78.1
[CH2]C(=O)NCS(=O)(=O)NCC=O	[CH2-]C(=O)NCS(=O)(=O)NCC=O	57.0
CC(=O)[N]CS(=O)(=O)NCC=O	CC(=O)[N-]CS(=O)(=O)NCC=O	86.9
CC(=O)N[CH]S(=O)(=O)NCC=O	CC(=O)N[CH-]S(=O)(=O)NCC=O	52.1
CC(=O)NCS(=O)(=O)[N]CC=O	CC(=O)NCS(=O)(=O)[N-]CC=O	86.2
CC(=O)NCS(=O)(=O)N[CH]C=O	CC(=O)NCS(=O)(=O)N[CH-]C=O	63.7
[CH2]C(=O)NCS(=O)(=O)NCCc1ccccc1	[CH2-]C(=O)NCS(=O)(=O)NCCc1ccccc1	56.6
CC(=O)[N]CS(=O)(=O)NCCc1ccccc1	CC(=O)[N-]CS(=O)(=O)NCCc1ccccc1	83.6
CC(=O)N[CH]S(=O)(=O)NCCc1ccccc1	CC(=O)N[CH-]S(=O)(=O)NCCc1ccccc1	48.2
CC(=O)NCS(=O)(=O)[N]CCc1ccccc1	CC(=O)NCS(=O)(=O)[N-]CCc1ccccc1	79.2
[CH2]C(=O)NCS(=O)(=O)NCN(C)C	[CH2-]C(=O)NCS(=O)(=O)NCN(C)C	57.2
CC(=O)[N]CS(=O)(=O)NCN(C)C	CC(=O)[N-]CS(=O)(=O)NCN(C)C	81.7
CC(=O)N[CH]S(=O)(=O)NCN(C)C	CC(=O)N[CH-]S(=O)(=O)NCN(C)C	46.8
CC(=O)NCS(=O)(=O)[N]CN(C)C	CC(=O)NCS(=O)(=O)[N-]CN(C)C	81.6